# Computed conformers (isolated molecules, atoms numbered as in the SMILES, hydrogens last, ±0.1 kcal/mol)

## CN[C@H]1CC[C@@](Cl)(C[C@]23CCCC[C@]2([Si](C)(C)C)NCC3)O1

| conformer | shape | relative energy (kcal/mol) |
| --- | --- | --- |
| 1 | C1-N2-C3-C4 176°; C5-C6-C8-C9 46°; C6-C8-C9-C10 -82°; C13-C14-Si15-C16 -36°; C8 on C9 axial; C21 on C9 equatorial; Si15 on C14 axial; N19 on C14 equatorial | 0.00 |
| 2 | C1-N2-C3-C4 -61°; C5-C6-C8-C9 -170°; C6-C8-C9-C10 -48°; C13-C14-Si15-C16 169°; C8 on C9 axial; C21 on C9 equatorial; Si15 on C14 axial; N19 on C14 equatorial | 1.10 |
| 3 | C1-N2-C3-C4 -63°; C5-C6-C8-C9 76°; C6-C8-C9-C10 -60°; C13-C14-Si15-C16 168°; C8 on C9 axial; C21 on C9 equatorial; Si15 on C14 axial; N19 on C14 equatorial | 1.25 |
| 4 | C1-N2-C3-C4 -60°; C5-C6-C8-C9 -61°; C6-C8-C9-C10 -73°; C13-C14-Si15-C16 -72°; C8 on C9 axial; C21 on C9 equatorial; Si15 on C14 axial; N19 on C14 equatorial | 1.70 |
| 5 | C1-N2-C3-C4 83°; C5-C6-C8-C9 172°; C6-C8-C9-C10 -62°; C13-C14-Si15-C16 -149°; C8 on C9 axial; C21 on C9 equatorial; Si15 on C14 axial; N19 on C14 equatorial | 2.09 |

## CN[C@H]1CC[C@@](Cl)(C[C@]23CCCC[C@@]2([Si](C)(C)C)NCC3)O1

| conformer | shape | relative energy (kcal/mol) |
| --- | --- | --- |
| 1 | C1-N2-C3-C4 -61°; C5-C6-C8-C9 -52°; C6-C8-C9-C10 -59°; C13-C14-Si15-C16 152°; C8 on C9 equatorial; C21 on C9 axial; Si15 on C14 axial; N19 on C14 equatorial | 0.00 |
| 2 | C1-N2-C3-C4 -178°; C5-C6-C8-C9 80°; C6-C8-C9-C10 -58°; C13-C14-Si15-C16 65° | 1.96 |
| 3 | C1-N2-C3-C4 178°; C5-C6-C8-C9 46°; C6-C8-C9-C10 -81°; C13-C14-Si15-C16 -76° | 2.54 |
| 4 | C1-N2-C3-C4 74°; C5-C6-C8-C9 84°; C6-C8-C9-C10 -50°; C13-C14-Si15-C16 -85°; C8 on C9 equatorial; C21 on C9 axial; Si15 on C14 axial; N19 on C14 equatorial | 2.65 |
| 5 | C1-N2-C3-C4 -62°; C5-C6-C8-C9 -46°; C6-C8-C9-C10 -59°; C13-C14-Si15-C16 -178° | 3.02 |

## CN[C@H]1CC[C@@](Cl)(C[C@@]23CCCC[C@]2([Si](C)(C)C)NCC3)O1

| conformer | shape | relative energy (kcal/mol) |
| --- | --- | --- |
| 1 | C1-N2-C3-C4 -61°; C5-C6-C8-C9 159°; C6-C8-C9-C10 56°; C13-C14-Si15-C16 47°; C8 on C9 axial; C21 on C9 equatorial; Si15 on C14 equatorial; N19 on C14 axial | 0.00 |
| 2 | C1-N2-C3-C4 -61°; C5-C6-C8-C9 -75°; C6-C8-C9-C10 46°; C13-C14-Si15-C16 -70°; C8 on C9 axial; C21 on C9 equatorial; Si15 on C14 equatorial; N19 on C14 axial | 0.50 |
| 3 | C1-N2-C3-C4 -59°; C5-C6-C8-C9 68°; C6-C8-C9-C10 65°; C13-C14-Si15-C16 43°; C8 on C9 axial; C21 on C9 equatorial; Si15 on C14 equatorial; N19 on C14 axial | 1.05 |
| 4 | C1-N2-C3-C4 179°; C5-C6-C8-C9 -73°; C6-C8-C9-C10 47°; C13-C14-Si15-C16 173°; C8 on C9 axial; C21 on C9 equatorial; Si15 on C14 equatorial; N19 on C14 axial | 2.47 |
| 5 | C1-N2-C3-C4 179°; C5-C6-C8-C9 -76°; C6-C8-C9-C10 45°; C13-C14-Si15-C16 173°; C8 on C9 axial; C21 on C9 equatorial; Si15 on C14 equatorial; N19 on C14 axial | 2.48 |

## Clc1ccc([C@H](Br)Cc2cccs2)cc1

| conformer | shape | relative energy (kcal/mol) |
| --- | --- | --- |
| 1 | C4-C5-C6-Br7 56°; C5-C6-C8-C9 -59°; C6-C8-C9-C10 97° | 0.00 |
| 2 | C4-C5-C6-Br7 59°; C5-C6-C8-C9 -61°; C6-C8-C9-C10 93° | 0.04 |
| 3 | C4-C5-C6-Br7 -117°; C5-C6-C8-C9 -175°; C6-C8-C9-C10 -109° | 1.18 |
| 4 | C4-C5-C6-Br7 -136°; C5-C6-C8-C9 52°; C6-C8-C9-C10 -97° | 1.29 |
| 5 | C4-C5-C6-Br7 48°; C5-C6-C8-C9 56°; C6-C8-C9-C10 81° | 1.32 |

## C=C(CO/C=C/C(C)C)SC

| conformer | shape | relative energy (kcal/mol) |
| --- | --- | --- |
| 1 | C1-C2-C3-O4 9°; C2-C3-O4-C5 179°; C3-O4-C5-C6 1°; C5-C6-C7-C8 119°; C1-C2-S10-C11 -116° | 0.00 |
| 2 | C1-C2-C3-O4 104°; C2-C3-O4-C5 178°; C3-O4-C5-C6 1°; C5-C6-C7-C8 -117°; C1-C2-S10-C11 -147° | 0.06 |
| 3 | C1-C2-C3-O4 -106°; C2-C3-O4-C5 -178°; C3-O4-C5-C6 -1°; C5-C6-C7-C8 120°; C1-C2-S10-C11 148° | 0.69 |
| 4 | C1-C2-C3-O4 -8°; C2-C3-O4-C5 -80°; C3-O4-C5-C6 5°; C5-C6-C7-C8 1°; C1-C2-S10-C11 -135° | 0.70 |

## O=C(OC(F)(F)F)[C@H]1CN[C@H](C(F)F)C1

| conformer | shape | relative energy (kcal/mol) |
| --- | --- | --- |
| 1 | O1-C2-O3-C4 1°; C2-O3-C4-F5 180°; O1-C2-C8-C9 -85°; N10-C11-C12-F13 -63° | 0.00 |
| 2 | O1-C2-O3-C4 -2°; C2-O3-C4-F5 -179°; O1-C2-C8-C9 -17°; N10-C11-C12-F13 178° | 0.45 |
| 3 | O1-C2-O3-C4 2°; C2-O3-C4-F5 -62°; O1-C2-C8-C9 -111°; N10-C11-C12-F13 -178° | 1.26 |
| 4 | O1-C2-O3-C4 -1°; C2-O3-C4-F5 -61°; O1-C2-C8-C9 119°; N10-C11-C12-F13 176° | 1.29 |
| 5 | O1-C2-O3-C4 -1°; C2-O3-C4-F5 62°; O1-C2-C8-C9 112°; N10-C11-C12-F13 66° | 2.12 |